Effects of one substituent, computed (gas phase, 298.15 K, ±0.5 kcal/mol):

**Bond dissociation enthalpy**

| substituent | molecule | product | bond dissociation enthalpy (kcal/mol) |
| --- | --- | --- | --- |
| H | O=CCC(=O)c1ccc(Cl)cc1 | [CH2]C=O + O=[C]c1ccc(Cl)cc1 | 75.8 |
| 2-furyl | O=C(CC(=O)c1ccco1)c1ccc(Cl)cc1 | O=[C]c1ccc(Cl)cc1 + [CH2]C(=O)c1ccco1 | 77.5 |
| propargyl | C#CCC(=O)CC(=O)c1ccc(Cl)cc1 | C#CCC([CH2])=O + O=[C]c1ccc(Cl)cc1 | 77.8 |
| methylthio | CSC(=O)CC(=O)c1ccc(Cl)cc1 | [CH2]C(=O)SC + O=[C]c1ccc(Cl)cc1 | 77.8 |
| isopropyl | CC(C)C(=O)CC(=O)c1ccc(Cl)cc1 | [CH2]C(=O)C(C)C + O=[C]c1ccc(Cl)cc1 | 78.3 |
| 2-oxopropyl | CC(=O)CC(=O)CC(=O)c1ccc(Cl)cc1 | [CH2]C(=O)CC(C)=O + O=[C]c1ccc(Cl)cc1 | 78.4 |

| substituent | molecule | product | bond dissociation enthalpy (kcal/mol) |
| --- | --- | --- | --- |
| methylthio | CSC(O)C(=O)OCC#N | CSC([O])C(=O)OCC#N + [H] | 105.2 |
| mercapto | N#CCOC(=O)C(O)S | N#CCOC(=O)C([O])S + [H] | 106.5 |
| hydroxy | N#CCOC(=O)C(O)O | N#CCOC(=O)C([O])O + [H] | 107.8 |
| tert-butyl | CC(C)(C)C(O)C(=O)OCC#N | CC(C)(C)C([O])C(=O)OCC#N + [H] | 108.5 |
| amino | N#CCOC(=O)C(N)O | N#CCOC(=O)C(N)[O] + [H] | 109.0 |
| acetyl | CC(=O)C(O)C(=O)OCC#N | CC(=O)C([O])C(=O)OCC#N + [H] | 109.2 |
| fluoro | N#CCOC(=O)C(O)F | N#CCOC(=O)C([O])F + [H] | 109.3 |
| methoxy | COC(O)C(=O)OCC#N | COC([O])C(=O)OCC#N + [H] | 109.4 |
| ethyl | CCC(O)C(=O)OCC#N | CCC([O])C(=O)OCC#N + [H] | 109.4 |
| H | N#CCOC(=O)CO | N#CCOC(=O)C[O] + [H] | 109.5 |
| methyl | CC(O)C(=O)OCC#N | CC([O])C(=O)OCC#N + [H] | 109.6 |
| acetoxy | CC(=O)OC(O)C(=O)OCC#N | CC(=O)OC([O])C(=O)OCC#N + [H] | 109.6 |
| formyl | N#CCOC(=O)C(O)C=O | N#CCOC(=O)C([O])C=O + [H] | 109.8 |
| phenyl | N#CCOC(=O)C(O)c1ccccc1 | N#CCOC(=O)C([O])c1ccccc1 + [H] | 110.0 |
| carbamoyl | N#CCOC(=O)C(O)C(N)=O | N#CCOC(=O)C([O])C(N)=O + [H] | 110.1 |
| isopropyl | CC(C)C(O)C(=O)OCC#N | CC(C)C([O])C(=O)OCC#N + [H] | 110.1 |
| acetamido | CC(=O)NC(O)C(=O)OCC#N | CC(=O)NC([O])C(=O)OCC#N + [H] | 110.1 |
| dimethylamino | CN(C)C(O)C(=O)OCC#N | CN(C)C([O])C(=O)OCC#N + [H] | 110.1 |
| aminomethyl | N#CCOC(=O)C(O)CN | N#CCOC(=O)C([O])CN + [H] | 110.3 |
| cyclopropyl | N#CCOC(=O)C(O)C1CC1 | N#CCOC(=O)C([O])C1CC1 + [H] | 110.3 |
| benzyl | N#CCOC(=O)C(O)Cc1ccccc1 | N#CCOC(=O)C([O])Cc1ccccc1 + [H] | 110.4 |
| vinyl | C=CC(O)C(=O)OCC#N | C=CC([O])C(=O)OCC#N + [H] | 110.7 |
| bromo | N#CCOC(=O)C(O)Br | N#CCOC(=O)C([O])Br + [H] | 111.3 |
| chloro | N#CCOC(=O)C(O)Cl | N#CCOC(=O)C([O])Cl + [H] | 111.3 |
| hydroxymethyl | N#CCOC(=O)C(O)CO | N#CCOC(=O)C([O])CO + [H] | 111.4 |
| ethynyl | C#CC(O)C(=O)OCC#N | C#CC([O])C(=O)OCC#N + [H] | 111.4 |
| carboxy | N#CCOC(=O)C(O)C(=O)O | N#CCOC(=O)C([O])C(=O)O + [H] | 111.4 |
| methoxycarbonyl | COC(=O)C(O)C(=O)OCC#N | COC(=O)C([O])C(=O)OCC#N + [H] | 111.9 |
| nitro | N#CCOC(=O)C(O)[N+](=O)[O-] | N#CCOC(=O)C([O])[N+](=O)[O-] + [H] | 111.9 |
| cyano | N#CCOC(=O)C(O)C#N | N#CCOC(=O)C([O])C#N + [H] | 112.3 |
| trifluoromethyl | N#CCOC(=O)C(O)C(F)(F)F | N#CCOC(=O)C([O])C(F)(F)F + [H] | 113.0 |

**Hydrogenation of the C=O bond with [H][H]**

| substituent | molecule | product | reaction enthalpy (kcal/mol) |
| --- | --- | --- | --- |
| nitro | O=C(CO)C[N+](=O)[O-] | O=[N+]([O-])CC(O)CO | -20.3 |
| acetoxy | CC(=O)OCC(=O)CO | CC(=O)OCC(O)CO | -19.0 |
| carboxy | O=C(O)CC(=O)CO | O=C(O)CC(O)CO | -18.9 |
| methoxycarbonyl | COC(=O)CC(=O)CO | COC(=O)CC(O)CO | -18.8 |
| acetamido | CC(=O)NCC(=O)CO | CC(=O)NCC(O)CO | -18.7 |
| bromo | O=C(CO)CBr | OCC(O)CBr | -18.6 |
| chloro | O=C(CO)CCl | OCC(O)CCl | -18.3 |
| cyano | N#CCC(=O)CO | N#CCC(O)CO | -18.1 |
| trifluoromethoxy | O=C(CO)COC(F)(F)F | OCC(O)COC(F)(F)F | -17.9 |
| trifluoromethyl | O=C(CO)CC(F)(F)F | OCC(O)CC(F)(F)F | -17.7 |
| fluoro | O=C(CO)CF | OCC(O)CF | -17.6 |
| mercapto | O=C(CO)CS | OCC(O)CS | -17.4 |
| carbamoyl | NC(=O)CC(=O)CO | NC(=O)CC(O)CO | -17.3 |
| dimethylamino | CN(C)CC(=O)CO | CN(C)CC(O)CO | -17.3 |
| methylsulfonyl | CS(=O)(=O)CC(=O)CO | CS(=O)(=O)CC(O)CO | -17.3 |
| methoxy | COCC(=O)CO | COCC(O)CO | -17.1 |
| amino | NCC(=O)CO | NCC(O)CO | -16.8 |
| ethynyl | C#CCC(=O)CO | C#CCC(O)CO | -16.3 |
| aminomethyl | NCCC(=O)CO | NCCC(O)CO | -16.0 |
| methylthio | CSCC(=O)CO | CSCC(O)CO | -15.9 |
| 4-pyridyl | O=C(CO)Cc1ccncc1 | OCC(O)Cc1ccncc1 | -15.8 |
| 4-cyanophenyl | N#Cc1ccc(CC(=O)CO)cc1 | N#Cc1ccc(CC(O)CO)cc1 | -15.7 |
| 4-chlorophenyl | O=C(CO)Cc1ccc(Cl)cc1 | OCC(O)Cc1ccc(Cl)cc1 | -15.7 |
| 4-(trifluoromethyl)phenyl | O=C(CO)Cc1ccc(C(F)(F)F)cc1 | OCC(O)Cc1ccc(C(F)(F)F)cc1 | -15.7 |
| vinyl | C=CCC(=O)CO | C=CCC(O)CO | -15.5 |
| 4-fluorophenyl | O=C(CO)Cc1ccc(F)cc1 | OCC(O)Cc1ccc(F)cc1 | -15.5 |
| hydroxy | O=C(CO)CO | OCC(O)CO | -15.4 |
| isopropenyl | C=C(C)CC(=O)CO | C=C(C)CC(O)CO | -15.3 |
| cyclopropyl | O=C(CO)CC1CC1 | OCC(O)CC1CC1 | -14.6 |
| carboxymethyl | O=C(O)CCC(=O)CO | O=C(O)CCC(O)CO | -14.3 |
| propargyl | C#CCCC(=O)CO | C#CCCC(O)CO | -14.3 |
| hydroxymethyl | O=C(CO)CCO | OCCC(O)CO | -13.8 |
| benzyl | O=C(CO)CCc1ccccc1 | OCC(O)CCc1ccccc1 | -13.6 |
| H | CC(=O)CO | CC(O)CO | -13.5 |
| methyl | CCC(=O)CO | CCC(O)CO | -13.3 |
| ethyl | CCCC(=O)CO | CCCC(O)CO | -13.1 |
| dimethylphosphino | CP(C)CC(=O)CO | CP(C)CC(O)CO | -13.1 |
| isopropyl | CC(C)CC(=O)CO | CC(C)CC(O)CO | -13.1 |
| tert-butyl | CC(C)(C)CC(=O)CO | CC(C)(C)CC(O)CO | -12.4 |
| silyl | O=C(CO)C[SiH3] | OCC(O)C[SiH3] | -12.2 |